Computed conformers of COC(=O)C[C@H](C(=O)NCCN)S(C)(=O)=O (isolated molecules, atoms numbered as in the SMILES, hydrogens last, machine-learned potential, ±0.4 kJ/mol)

| conformer | shape | relative energy (kJ/mol) |
| --- | --- | --- |
| 1 | C1-O2-C3-O4 0°; O2-C3-C5-C6 173°; C3-C5-C6-C7 -74°; C5-C6-C7-O8 -40°; C6-C7-N9-C10 171° | 0.00 |
| 2 | C1-O2-C3-O4 5°; O2-C3-C5-C6 42°; C3-C5-C6-C7 -168°; C5-C6-C7-O8 0°; C6-C7-N9-C10 175°; hydrogen bond N9-H···O15 2.04 Å | 1.36 |
| 3 | C1-O2-C3-O4 0°; O2-C3-C5-C6 162°; C3-C5-C6-C7 -69°; C5-C6-C7-O8 -10°; C6-C7-N9-C10 177°; hydrogen bond N9-H···O15 2.21 Å | 5.39 |
| 4 | C1-O2-C3-O4 3°; O2-C3-C5-C6 150°; C3-C5-C6-C7 -67°; C5-C6-C7-O8 6°; C6-C7-N9-C10 171°; hydrogen bond N9-H···O16 2.06 Å | 9.53 |
| 5 | C1-O2-C3-O4 -1°; O2-C3-C5-C6 -43°; C3-C5-C6-C7 -43°; C5-C6-C7-O8 140°; C6-C7-N9-C10 177° | 10.13 |